# Conformers (computed, isolated molecules, atoms numbered as in the SMILES, hydrogens last, from a machine-learned potential, ±0.4 kJ/mol)

## CCC/N=C/CC(=O)O

conformer: shape, relative energy (kJ/mol)
1: C1-C2-C3-N4 65°; C2-C3-N4-C5 -119°; N4-C5-C6-C7 -4°; C5-C6-C7-O8 -176°; C6-C7-O9-H20 -2°; hydrogen bond O9-H···N4 1.72 Å, 0.00
2: C1-C2-C3-N4 176°; C2-C3-N4-C5 119°; N4-C5-C6-C7 3°; C5-C6-C7-O8 177°; C6-C7-O9-H20 1°; hydrogen bond O9-H···N4 1.73 Å, 1.01

## CCC/N=C\CC(=O)O

1: C1-C2-C3-N4 -65°; C2-C3-N4-C5 167°; N4-C5-C6-C7 177°; C5-C6-C7-O8 6°; C6-C7-O9-H20 -179°, 0.00
2: C1-C2-C3-N4 -64°; C2-C3-N4-C5 -178°; N4-C5-C6-C7 179°; C5-C6-C7-O8 -3°; C6-C7-O9-H20 180°, 0.10
3: C1-C2-C3-N4 66°; C2-C3-N4-C5 -126°; N4-C5-C6-C7 83°; C5-C6-C7-O8 -116°; C6-C7-O9-H20 -178°, 0.13
4: C1-C2-C3-N4 68°; C2-C3-N4-C5 -116°; N4-C5-C6-C7 179°; C5-C6-C7-O8 0°; C6-C7-O9-H20 180°, 0.15
5: C1-C2-C3-N4 -175°; C2-C3-N4-C5 -101°; N4-C5-C6-C7 175°; C5-C6-C7-O8 9°; C6-C7-O9-H20 -179°, 1.68

## CCC/N=C/CCl

1: C1-C2-C3-N4 64°; C2-C3-N4-C5 -120°; N4-C5-C6-Cl7 -124°, 0.00
2: C1-C2-C3-N4 178°; C2-C3-N4-C5 120°; N4-C5-C6-Cl7 -126°, 1.68
3: C1-C2-C3-N4 -62°; C2-C3-N4-C5 -121°; N4-C5-C6-Cl7 -124°, 2.25
4: C1-C2-C3-N4 63°; C2-C3-N4-C5 122°; N4-C5-C6-Cl7 -124°, 2.56

## CCC/N=C\CCl

1: C1-C2-C3-N4 69°; C2-C3-N4-C5 -107°; N4-C5-C6-Cl7 128°, 0.00
2: C1-C2-C3-N4 -68°; C2-C3-N4-C5 111°; N4-C5-C6-Cl7 -148°, 0.30
3: C1-C2-C3-N4 69°; C2-C3-N4-C5 -112°; N4-C5-C6-Cl7 -98°, 0.98
4: C1-C2-C3-N4 -174°; C2-C3-N4-C5 -95°; N4-C5-C6-Cl7 -106°, 1.80
5: C1-C2-C3-N4 -176°; C2-C3-N4-C5 -87°; N4-C5-C6-Cl7 122°, 1.85

## CCC/N=C/COC

1: C1-C2-C3-N4 -176°; C2-C3-N4-C5 -119°; N4-C5-C6-O7 -128°; C5-C6-O7-C8 71°, 0.00
2: C1-C2-C3-N4 178°; C2-C3-N4-C5 120°; N4-C5-C6-O7 -127°; C5-C6-O7-C8 73°, 0.33
3: C1-C2-C3-N4 -177°; C2-C3-N4-C5 -120°; N4-C5-C6-O7 -141°; C5-C6-O7-C8 -179°, 0.39
4: C1-C2-C3-N4 -63°; C2-C3-N4-C5 -121°; N4-C5-C6-O7 138°; C5-C6-O7-C8 176°, 1.46
5: C1-C2-C3-N4 64°; C2-C3-N4-C5 127°; N4-C5-C6-O7 -119°; C5-C6-O7-C8 74°, 1.62

## CCC/N=C\OC(F)(F)F

1: C1-C2-C3-N4 65°; C2-C3-N4-C5 -178°; N4-C5-O6-C7 -179°; C5-O6-C7-F8 61°, 0.00
2: C1-C2-C3-N4 176°; C2-C3-N4-C5 92°; N4-C5-O6-C7 179°; C5-O6-C7-F8 180°, 0.45
3: C1-C2-C3-N4 -180°; C2-C3-N4-C5 180°; N4-C5-O6-C7 -180°; C5-O6-C7-F8 60°, 0.84
4: C1-C2-C3-N4 61°; C2-C3-N4-C5 91°; N4-C5-O6-C7 178°; C5-O6-C7-F8 -61°, 1.92
5: C1-C2-C3-N4 -62°; C2-C3-N4-C5 -119°; N4-C5-O6-C7 -180°; C5-O6-C7-F8 -60°, 1.92